# Conformers of C#Cc1cccc(NC(=O)CF)c1, calculated (isolated molecules, atoms numbered as in the SMILES, hydrogens last, from a machine-learned potential, ±0.1 kcal/mol)

| conformer | shape | relative energy (kcal/mol) |
| --- | --- | --- |
| 1 | C6-C7-N8-C9 1°; C7-N8-C9-O10 0°; N8-C9-C11-F12 -1° | 0.00 |
| 2 | C6-C7-N8-C9 180°; C7-N8-C9-O10 0°; N8-C9-C11-F12 0° | 0.27 |
| 3 | C6-C7-N8-C9 -1°; C7-N8-C9-O10 0°; N8-C9-C11-F12 -179° | 5.70 |
| 4 | C6-C7-N8-C9 179°; C7-N8-C9-O10 1°; N8-C9-C11-F12 -180° | 6.08 |